Enthalpies of isomers (computed, gas phase, 298.15 K)

**C12H10O2 (±1 kJ/mol)**

isomer                            relative enthalpy (kJ/mol)
c1ccc([C@@H]2O[C@@H]2c2ccco2)cc1  6.1
c1ccc([C@@H]2O[C@H]2c2ccco2)cc1   0.0

**C8H13NO3 (±0.9 kJ/mol)**

isomer                 relative enthalpy (kJ/mol)
CC(=O)NC/C=C\C(=O)CCO  1.1
CC(=O)NC/C=C/C(=O)CCO  0.0

**C7H7ClN2O (±2 kJ/mol)**

isomer                 relative enthalpy (kJ/mol)
Nc1cccc(/C(Cl)=N/O)c1  209.8
Cc1cnc(Cl)c(C(N)=O)c1  25.6
NC(=O)c1cc(N)ccc1Cl    10.8
NC(=O)c1cc(N)cc(Cl)c1  0.0